# Effects of one substituent (calculated, gas phase, 298.15 K, ±3 kJ/mol)

## Addition of hydrogen cyanide to the carbonyl group with C#N

substituent: molecule, product, reaction enthalpy (kJ/mol)
- 2-hydroxyethyl: O=CC(CCO)COC(F)(F)F, N#CC(O)C(CCO)COC(F)(F)F, -71
- aminomethyl: NCC(C=O)COC(F)(F)F, N#CC(O)C(CN)COC(F)(F)F, -68
- cyclobutyl: O=CC(COC(F)(F)F)C1CCC1, N#CC(O)C(COC(F)(F)F)C1CCC1, -62
- H: O=CCCOC(F)(F)F, N#CC(O)CCOC(F)(F)F, -58
- cyano: N#CC(C=O)COC(F)(F)F, N#CC(O)C(C#N)COC(F)(F)F, -58
- 4-pyridyl: O=CC(COC(F)(F)F)c1ccncc1, N#CC(O)C(COC(F)(F)F)c1ccncc1, -56
- cyanomethyl: N#CCC(C=O)COC(F)(F)F, N#CCC(COC(F)(F)F)C(O)C#N, -55

## Bond dissociation enthalpy

substituent: molecule, product, bond dissociation enthalpy (kJ/mol)
- acetamido: CSC1C=C1NC(C)=O, CS[C]1C=C1NC(C)=O + [H], 386
- trifluoromethoxy: CSC1C=C1OC(F)(F)F, CS[C]1C=C1OC(F)(F)F + [H], 393
- 4-pyridyl: CSC1C=C1c1ccncc1, CS[C]1C=C1c1ccncc1 + [H], 394
- propynyl: CC#CC1=CC1SC, CC#CC1=C[C]1SC + [H], 395
- silyl: CSC1C=C1[SiH3], CS[C]1C=C1[SiH3] + [H], 397
- chloromethyl: CSC1C=C1CCl, CS[C]1C=C1CCl + [H], 398
- bromo: CSC1C=C1Br, CS[C]1C=C1Br + [H], 398
- H: CSC1C=C1, CS[C]1C=C1 + [H], 400

- ethyl: CCCNS(=O)(=O)c1cccc(C2CC2)c1, CCC[N]S(=O)(=O)c1cccc(C2CC2)c1 + [H], 423
- hydroxymethyl: O=S(=O)(NCCO)c1cccc(C2CC2)c1, O=S(=O)([N]CCO)c1cccc(C2CC2)c1 + [H], 424
- dimethylamino: CN(C)CNS(=O)(=O)c1cccc(C2CC2)c1, CN(C)C[N]S(=O)(=O)c1cccc(C2CC2)c1 + [H], 425
- cyclopropyl: O=S(=O)(NCC1CC1)c1cccc(C2CC2)c1, O=S(=O)([N]CC1CC1)c1cccc(C2CC2)c1 + [H], 426
- carbamoyl: NC(=O)CNS(=O)(=O)c1cccc(C2CC2)c1, NC(=O)C[N]S(=O)(=O)c1cccc(C2CC2)c1 + [H], 427
- cyano: N#CCNS(=O)(=O)c1cccc(C2CC2)c1, N#CC[N]S(=O)(=O)c1cccc(C2CC2)c1 + [H], 429
- mercapto: O=S(=O)(NCS)c1cccc(C2CC2)c1, O=S(=O)([N]CS)c1cccc(C2CC2)c1 + [H], 429
- methyl: CCNS(=O)(=O)c1cccc(C2CC2)c1, CC[N]S(=O)(=O)c1cccc(C2CC2)c1 + [H], 430
- amino: NCNS(=O)(=O)c1cccc(C2CC2)c1, NC[N]S(=O)(=O)c1cccc(C2CC2)c1 + [H], 431
- methoxy: COCNS(=O)(=O)c1cccc(C2CC2)c1, COC[N]S(=O)(=O)c1cccc(C2CC2)c1 + [H], 435
- acetyl: CC(=O)CNS(=O)(=O)c1cccc(C2CC2)c1, CC(=O)C[N]S(=O)(=O)c1cccc(C2CC2)c1 + [H], 435
- aminomethyl: NCCNS(=O)(=O)c1cccc(C2CC2)c1, NCC[N]S(=O)(=O)c1cccc(C2CC2)c1 + [H], 437
- trifluoromethyl: O=S(=O)(NCC(F)(F)F)c1cccc(C2CC2)c1, O=S(=O)([N]CC(F)(F)F)c1cccc(C2CC2)c1 + [H], 438
- carboxy: O=C(O)CNS(=O)(=O)c1cccc(C2CC2)c1, O=C(O)C[N]S(=O)(=O)c1cccc(C2CC2)c1 + [H], 439
- formyl: O=CCNS(=O)(=O)c1cccc(C2CC2)c1, O=CC[N]S(=O)(=O)c1cccc(C2CC2)c1 + [H], 440
- bromo: O=S(=O)(NCBr)c1cccc(C2CC2)c1, O=S(=O)([N]CBr)c1cccc(C2CC2)c1 + [H], 440
- methoxycarbonyl: COC(=O)CNS(=O)(=O)c1cccc(C2CC2)c1, COC(=O)C[N]S(=O)(=O)c1cccc(C2CC2)c1 + [H], 440
- hydroxy: O=S(=O)(NCO)c1cccc(C2CC2)c1, O=S(=O)([N]CO)c1cccc(C2CC2)c1 + [H], 444
- acetoxy: CC(=O)OCNS(=O)(=O)c1cccc(C2CC2)c1, CC(=O)OC[N]S(=O)(=O)c1cccc(C2CC2)c1 + [H], 451
- acetamido: CC(=O)NCNS(=O)(=O)c1cccc(C2CC2)c1, CC(=O)NC[N]S(=O)(=O)c1cccc(C2CC2)c1 + [H], 451